Computed positions (bohr), relaxed molecules. Atoms in the order of the SMILES, hydrogens last

C=CO[C@@H](/C=C\CCl)c1ccc(Cl)cc1

atom	x (bohr)	y (bohr)	z (bohr)
C1	3.206	-4.310	1.817
C2	4.025	-2.161	2.843
O3	2.877	0.135	2.840
C4	0.436	0.267	1.717
C5	-0.646	2.745	2.558
C6	-2.967	3.155	3.451
C7	-4.973	1.218	3.807
Cl8	-6.009	1.178	7.037
C9	0.564	0.155	-1.139
C10	-1.432	-0.882	-2.503
C11	-1.392	-0.920	-5.130
C12	0.678	0.092	-6.383
Cl13	0.759	0.044	-9.652
C14	2.687	1.134	-5.058
C15	2.618	1.163	-2.433
H16	1.477	-4.471	0.750
H17	4.359	-5.976	2.029
H18	5.797	-2.051	3.850
H19	-0.700	-1.313	2.408
H20	0.632	4.330	2.343
H21	-3.499	5.063	3.965
H22	-4.355	-0.683	3.368
H23	-6.642	1.655	2.689
H24	-3.037	-1.681	-1.516
H25	-2.931	-1.733	-6.193
H26	4.284	1.902	-6.073
H27	4.183	1.950	-1.382

CO[C@@](O)(Cc1ccco1)[S@](C)=O

atom	x (bohr)	y (bohr)	z (bohr)
C1	3.979	-2.232	-3.662
O2	2.683	-0.174	-2.509
C3	2.328	-0.335	0.093
O4	4.486	-0.839	1.430
C5	1.172	2.152	0.911
C6	-1.441	2.550	-0.052
C7	-2.657	2.014	-2.248
C8	-5.209	2.865	-1.937
C9	-5.347	3.853	0.418
O10	-3.070	3.674	1.605
S11	0.226	-3.205	0.724
C12	-1.070	-2.289	3.721
O13	2.211	-5.139	1.356
H14	4.295	-1.669	-5.609
H15	5.787	-2.571	-2.738
H16	2.854	-3.957	-3.614
H17	4.513	-2.684	1.685
H18	1.150	2.241	2.964
H19	2.451	3.627	0.243
H20	-1.819	1.131	-3.874
H21	-6.722	2.755	-3.286
H22	-6.836	4.723	1.487
H23	0.463	-1.695	4.953
H24	-2.473	-0.808	3.475
H25	-1.952	-3.990	4.466